## Calculated reaction thermochemistry (gas phase, 298.15 K, machine-learned potential, ±0.7 kcal/mol)

reaction	heat of reaction (kcal/mol)
CC(=O)Oc1ncc(CO)cn1 + ClCl (chlorine) = CC(=O)Oc1ncc(CO)c(Cl)n1 + Cl (hydrogen chloride)	-31.1
CC(=O)Oc1ncc(CO)cn1 + C (methane) = CC (ethane) + O=COc1ncc(CO)cn1	10.7
CC(=O)Oc1ncc(Cc2ccccc2)cn1 + ClCl (chlorine) = CC(=O)Oc1ncc(Cc2ccc(Cl)cc2)cn1 + Cl (hydrogen chloride)	-29.1
CC(=O)Oc1ncc(Cc2ccccc2)cn1 + O[N+](=O)[O-] (nitric acid) = CC(=O)Oc1ncc(Cc2ccccc2[N+](=O)[O-])cn1 + O (water)	-28.2
CC(=O)Oc1ncc(F)cn1 + C (methane) = CC (ethane) + O=COc1ncc(F)cn1	10.8
CC(=O)Oc1ncc(F)cn1 + ClCl (chlorine) = O=C(CCl)Oc1ncc(F)cn1 + Cl (hydrogen chloride)	-22.3
CC(=O)Oc1ncc(N(C)C)cn1 + O[N+](=O)[O-] (nitric acid) = CC(=O)Oc1ncc(N(C)C)c([N+](=O)[O-])n1 + O (water)	-22.6
CC(=O)Oc1ncc(N(C)C)cn1 + ClCl (chlorine) = CN(C)c1cnc(OC(=O)CCl)nc1 + Cl (hydrogen chloride)	-22.9
CC(=O)Oc1ncc(S(C)(=O)=O)cn1 + O[N+](=O)[O-] (nitric acid) = CC(=O)Oc1ncc(S(C)(=O)=O)c([N+](=O)[O-])n1 + O (water)	-21.1
CC(=O)Oc1ncc(S(C)(=O)=O)cn1 + ClCl (chlorine) = CS(=O)(=O)c1cnc(OC(=O)CCl)nc1 + Cl (hydrogen chloride)	-22.1
CC(=O)Oc1ncc(S)cn1 + ClCl (chlorine) = O=C(CCl)Oc1ncc(S)cn1 + Cl (hydrogen chloride)	-22.5
CC(=O)Oc1ncc(S)cn1 + O (water) = CC(=O)O (acetic acid) + Oc1ncc(S)cn1	-7.9
CC(=O)c1cnc(C#N)nc1 + [H][H] (hydrogen) = CC(O)c1cnc(C#N)nc1	-14.3
CC(=O)c1cnc(C#N)nc1 + O (water) = CC(O)(O)c1cnc(C#N)nc1	-5.3
CC(=O)c1cnc(C(C)=O)nc1 + O (water) = CC(=O)c1ncc(C(C)(O)O)cn1	-4.5
CC(=O)c1cnc(C(C)=O)nc1 + C#N (hydrogen cyanide) = CC(=O)c1cnc(C(C)(O)C#N)nc1	-14.1